Effects of one substituent (computed, isolated molecules, 298.15 K, ±0.02 eV):

Addition of hydrogen cyanide to the carbonyl group with C#N

substituent	molecule	product	reaction enthalpy (eV)
dimethylphosphino	C=CCC(=O)CP(C)C	C=CCC(O)(C#N)CP(C)C	-0.486
acetamido	C=CCC(=O)CNC(C)=O	C=CCC(O)(C#N)CNC(C)=O	-0.603
methoxycarbonyl	C=CCC(=O)CC(=O)OC	C=CCC(O)(C#N)CC(=O)OC	-0.617
bromo	C=CCC(=O)CBr	C=CCC(O)(C#N)CBr	-0.556
mercapto	C=CCC(=O)CS	C=CCC(O)(C#N)CS	-0.605

Bond dissociation enthalpy

substituent	molecule	product	bond dissociation enthalpy (eV)
oxiranyl	ClCCC#CC1CO1	[CH2]CCl + [C]#CC1CO1	5.408
vinyl	C=CC#CCCCl	[C]#CC=C + [CH2]CCl	5.301
methylthio	CSC#CCCCl	[C]#CSC + [CH2]CCl	4.828
cyanomethyl	N#CCC#CCCCl	[C]#CCC#N + [CH2]CCl	5.429
4-chlorophenyl	ClCCC#Cc1ccc(Cl)cc1	[CH2]CCl + [C]#Cc1ccc(Cl)cc1	5.288

Hydrolysis of the C(=O)-N bond with O

substituent	molecule	product	reaction enthalpy (eV)
nitro	CSC(N)C(=O)NC[N+](=O)[O-]	CSC(N)C(=O)O + NC[N+](=O)[O-]	0.253
ethynyl	C#CCNC(=O)C(N)SC	C#CCN + CSC(N)C(=O)O	0.306
isopropyl	CSC(N)C(=O)NCC(C)C	CC(C)CN + CSC(N)C(=O)O	0.434
methyl	CCNC(=O)C(N)SC	CCN + CSC(N)C(=O)O	0.387
bromo	CSC(N)C(=O)NCBr	CSC(N)C(=O)O + NCBr	0.199